**Vibrations (computed, gas phase, harmonic)**

N#C[C@@]12CCNC[C@@H]1[C@@H](S)[C@]2(O)CCc1ccccn1, C15H19N3OS:

Harmonic vibrations (cm^-1): 6, 30, 59, 93, 102, 120, 130, 140, 160, 189, 215, 241, 253, 285, 298, 306, 356, 364, 380, 406, 412, 424, 440, 496, 506, 554, 577, 586, 630, 646, 674, 720, 736, 755, 774, 785, 785, 795, 847, 857, 890, 902, 911, 938, 957, 964, 974, 986, 1008, 1016, 1028, 1030, 1061, 1070, 1078, 1087, 1113, 1119, 1132, 1169, 1176, 1185, 1196, 1216, 1233, 1238, 1253, 1261, 1277, 1288, 1307, 1316, 1339, 1349, 1362, 1377, 1382, 1385, 1397, 1409, 1472, 1478, 1481, 1485, 1486, 1496, 1500, 1517, 1544, 1624, 1649, 2282, 2689, 3031, 3035, 3037, 3040, 3045, 3065, 3085, 3087, 3091, 3094, 3098, 3109, 3184, 3191, 3204, 3219, 3331, 3508
Zero-point energy: 847.4 kJ/mol
Entropy at 298.15 K (vibrations below 60 cm^-1 counted as 60): 569.5 J/(mol K)
Rotational constants (GHz): 0.636, 0.182, 0.170

CO/C(C[Si](C)(C)C)=N/C[S@@](C)=O, C8H19NO2SSi:

Harmonic vibrations (cm^-1): 34, 49, 76, 85, 100, 103, 153, 162, 171, 176, 182, 184, 201, 208, 210, 229, 237, 264, 280, 302, 343, 354, 447, 508, 563, 638, 660, 675, 685, 698, 703, 707, 718, 723, 792, 814, 838, 871, 878, 882, 911, 958, 995, 1051, 1099, 1120, 1155, 1182, 1192, 1230, 1249, 1276, 1283, 1287, 1289, 1329, 1334, 1445, 1453, 1456, 1462, 1465, 1466, 1468, 1474, 1479, 1482, 1485, 1491, 1507, 1692, 3022, 3024, 3025, 3028, 3048, 3048, 3055, 3082, 3104, 3106, 3107, 3113, 3121, 3133, 3134, 3144, 3153, 3165, 3166
Zero-point energy: 696.5 kJ/mol
Entropy at 298.15 K (vibrations below 60 cm^-1 counted as 60): 569.6 J/(mol K)
Rotational constants (GHz): 0.779, 0.489, 0.367

C=C[C@@H](O)Cc1cccc2ccncc12, C13H13NO:

Harmonic vibrations (cm^-1): 31, 54, 65, 95, 158, 176, 241, 283, 309, 328, 342, 354, 419, 439, 474, 489, 524, 528, 575, 624, 670, 705, 753, 765, 806, 814, 847, 866, 897, 923, 952, 952, 962, 988, 996, 1019, 1029, 1045, 1077, 1083, 1099, 1128, 1174, 1197, 1231, 1250, 1265, 1271, 1296, 1309, 1334, 1357, 1361, 1407, 1410, 1428, 1468, 1474, 1479, 1503, 1533, 1625, 1630, 1668, 1693, 3016, 3054, 3103, 3141, 3151, 3167, 3175, 3180, 3184, 3197, 3202, 3238, 3833
Zero-point energy: 603.4 kJ/mol
Entropy at 298.15 K (vibrations below 60 cm^-1 counted as 60): 471.5 J/(mol K)
Rotational constants (GHz): 0.930, 0.460, 0.369

C=CC/C(=N/C)c1ccc(OC)cc1, C12H15NO:

Harmonic vibrations (cm^-1): 28, 38, 59, 73, 111, 124, 163, 184, 226, 249, 273, 287, 324, 388, 394, 422, 435, 507, 530, 569, 616, 643, 672, 720, 780, 822, 829, 853, 901, 934, 948, 957, 978, 1014, 1025, 1035, 1075, 1084, 1119, 1128, 1138, 1178, 1183, 1196, 1213, 1238, 1285, 1302, 1316, 1323, 1336, 1341, 1438, 1442, 1454, 1475, 1480, 1494, 1507, 1510, 1517, 1552, 1621, 1660, 1686, 1704, 3020, 3023, 3046, 3092, 3093, 3108, 3112, 3142, 3154, 3159, 3181, 3184, 3207, 3221, 3236
Zero-point energy: 640.5 kJ/mol
Entropy at 298.15 K (vibrations below 60 cm^-1 counted as 60): 500.0 J/(mol K)
Rotational constants (GHz): 1.083, 0.410, 0.346

CP(C)[C@@H]1C[C@@H](CS(N)(=O)=O)[C@H]1Cl, C7H15ClNO2PS:

Harmonic vibrations (cm^-1): 32, 43, 52, 82, 112, 117, 152, 183, 190, 194, 204, 227, 267, 280, 293, 325, 357, 391, 418, 466, 500, 556, 648, 678, 708, 725, 731, 738, 787, 826, 844, 878, 890, 916, 926, 966, 972, 990, 1023, 1029, 1090, 1102, 1146, 1174, 1193, 1200, 1234, 1254, 1269, 1273, 1287, 1316, 1318, 1333, 1387, 1410, 1452, 1465, 1469, 1477, 1480, 1489, 1594, 3024, 3027, 3064, 3068, 3072, 3078, 3108, 3113, 3114, 3124, 3128, 3131, 3135, 3536, 3648
Zero-point energy: 589.1 kJ/mol
Entropy at 298.15 K (vibrations below 60 cm^-1 counted as 60): 532.1 J/(mol K)
Rotational constants (GHz): 0.888, 0.294, 0.246

CN(C)c1cc(C2CC2)[nH]n1, C8H13N3:

Harmonic vibrations (cm^-1): 12, 52, 105, 137, 175, 206, 217, 267, 330, 374, 388, 426, 466, 517, 591, 675, 696, 717, 767, 799, 834, 908, 936, 950, 1012, 1033, 1058, 1082, 1084, 1101, 1128, 1131, 1168, 1172, 1183, 1206, 1223, 1249, 1293, 1311, 1400, 1446, 1448, 1465, 1472, 1489, 1493, 1503, 1507, 1514, 1522, 1576, 1629, 2973, 2984, 3092, 3096, 3135, 3149, 3156, 3156, 3160, 3239, 3252, 3275, 3693
Zero-point energy: 543.1 kJ/mol
Entropy at 298.15 K (vibrations below 60 cm^-1 counted as 60): 432.6 J/(mol K)
Rotational constants (GHz): 2.878, 0.601, 0.520